## Calculated deprotonation enthalpies (isolated molecules, 298.15 K, ±0.5 kcal/mol)

### NN1CC(c2ccccc2)CC1=O

ion formed: atom, deprotonation enthalpy (kcal/mol)
NN1CC(c2ccccc2)[CH-]C1=O: C, 365.4
[NH-]N1CC(c2ccccc2)CC1=O: N, 370.6

### NN1CCCC1=O

NN1CC[CH-]C1=O: C, 372.0
[NH-]N1CCCC1=O: N, 375.1

### O=C(O)C1CC(=O)N(Br)C1

O=C([O-])C1CC(=O)N(Br)C1: O, 330.7
O=C(O)C1[CH-]C(=O)N(Br)C1: C, 346.7
O=C(O)[C-]1CC(=O)N(Br)C1: C, 351.7